Enthalpies of homolysis (computed, isolated molecules, 298.15 K, ±0.5 kcal/mol):

**NCCC(=O)CC(N)=O**

bond	radicals formed	enthalpy of homolysis (kcal/mol)
C-C	[CH2]N + [CH2]C(=O)CC(N)=O	78.1
C-C	NCC[C]=O + [CH2]C(N)=O	82.0
C-C	[CH2]C(=O)CCN + N[C]=O	82.5
C-N	[NH2] + [CH2]CC(=O)CC(N)=O	86.8
C-C	[CH2]CN + NC(=O)C[C]=O	87.2
C-H	NCCC(=O)[CH]C(N)=O + [H]	91.4
C-H	N[CH]CC(=O)CC(N)=O + [H]	92.4
C-H	NC[CH]C(=O)CC(N)=O + [H]	93.4
N-H	[NH]CCC(=O)CC(N)=O + [H]	101.0
C-N	NCCC(=O)C[C]=O + [NH2]	101.1
N-H	[NH]C(=O)CC(=O)CCN + [H]	114.1

**O=C(C=CCF)CCl**

bond	radicals formed	enthalpy of homolysis (kcal/mol)
C-Cl	[CH2]C(=O)C=CCF + [Cl]	75.1
C-C	O=[C]C=CCF + [CH2]Cl	79.6
C-H	O=C(C=C[CH]F)CCl + [H]	80.5
C-H	O=C([CH]Cl)C=CCF + [H]	89.1
C-F	[CH2]C=CC(=O)CCl + [F]	93.7
C-C	O=[C]CCl + [CH]=CCF	96.8
C-C	[CH]=CC(=O)CCl + [CH2]F	103.1
C-H	O=C([C]=CCF)CCl + [H]	110.2
C-H	O=C(C=[C]CF)CCl + [H]	110.5

**C#CC1SCCCCC1OC(C)N**

bond	radicals formed	enthalpy of homolysis (kcal/mol)
C-H	C#C[C]1SCCCCC1OC(C)N + [H]	81.9
C-O	C#CC1[CH]CCCCS1 + CC(N)[O]	85.1
C-O	C#CC1SCCCCC1[O] + C[CH]N	85.3
C-C	C#CC1SCCCCC1O[CH]N + [CH3]	86.0
C-N	C#CC1SCCCCC1O[CH]C + [NH2]	87.7
C-H	C#CC1S[CH]CCCC1OC(C)N + [H]	92.0
C-H	C#CC1SCCCC[C]1OC(C)N + [H]	92.8
C-H	C#CC1SCCCCC1O[C](C)N + [H]	93.6
C-H	C#CC1SCC[CH]CC1OC(C)N + [H]	96.1
C-H	C#CC1SC[CH]CCC1OC(C)N + [H]	96.5
C-H	C#CC1SCCC[CH]C1OC(C)N + [H]	97.6
N-H	C#CC1SCCCCC1OC(C)[NH] + [H]	101.9
C-H	C#CC1SCCCCC1OC([CH2])N + [H]	103.6
C-C	[C]#C + CC(N)OC1[CH]SCCCC1	116.4
C-H	[C]#CC1SCCCCC1OC(C)N + [H]	133.0